## Conformers, calculated (isolated molecules, atoms numbered as in the SMILES, hydrogens last, ±0.1 kcal/mol)

### CC[C@@H]1CC[C@@H]1C(C)C

conformer: shape, ΔE (kcal/mol)
1: C1-C2-C3-C4 -76°; C5-C6-C7-C8 -177°, 0.00
2: C1-C2-C3-C4 -179°; C5-C6-C7-C8 174°, 1.54
3: C1-C2-C3-C4 -62°; C5-C6-C7-C8 63°, 1.84
4: C1-C2-C3-C4 40°; C5-C6-C7-C8 -179°, 2.44
5: C1-C2-C3-C4 -168°; C5-C6-C7-C8 -175°, 2.73

### O=C=C(Cl)COC(F)(F)F

1: C2-C3-C5-O6 106°; C3-C5-O6-C7 169°; C5-O6-C7-F8 177°, 0.00
2: C2-C3-C5-O6 105°; C3-C5-O6-C7 -95°; C5-O6-C7-F8 -64°, 0.08

### OCOCCl

1: H6-O1-C2-O3 -68°; O1-C2-O3-C4 -65°; C2-O3-C4-Cl5 -74°, 0.00
2: H6-O1-C2-O3 -94°; O1-C2-O3-C4 50°; C2-O3-C4-Cl5 61°, 1.13
3: H6-O1-C2-O3 -65°; O1-C2-O3-C4 95°; C2-O3-C4-Cl5 -69°, 1.22
4: H6-O1-C2-O3 58°; O1-C2-O3-C4 56°; C2-O3-C4-Cl5 -95°, 2.04
5: H6-O1-C2-O3 69°; O1-C2-O3-C4 174°; C2-O3-C4-Cl5 72°, 2.61

### O=C(Nc1nncs1)c1ccc2ccccc2c1

1: O1-C2-N3-C4 1°; C2-N3-C4-N5 -178°; O1-C2-C9-C10 21°, 0.00
2: O1-C2-N3-C4 0°; C2-N3-C4-N5 -178°; O1-C2-C9-C10 -161°, 0.17
3: O1-C2-N3-C4 151°; C2-N3-C4-N5 -176°; O1-C2-C9-C10 -42°, 6.68
4: O1-C2-N3-C4 152°; C2-N3-C4-N5 180°; O1-C2-C9-C10 131°, 7.02
5: O1-C2-N3-C4 -179°; C2-N3-C4-N5 178°; O1-C2-C9-C10 89°, 7.78

### O=C=C(Br)CCF

1: C2-C3-C5-C6 107°; C3-C5-C6-F7 -65°, 0.00
2: C2-C3-C5-C6 106°; C3-C5-C6-F7 67°, 1.81
3: C2-C3-C5-C6 0°; C3-C5-C6-F7 180°, 1.84

### SCO/C=C\c1ccc(Cl)cc1

1: H13-S1-C2-O3 -67°; S1-C2-O3-C4 -69°; C2-O3-C4-C5 175°; C4-C5-C6-C7 4°, 0.00
2: H13-S1-C2-O3 -77°; S1-C2-O3-C4 79°; C2-O3-C4-C5 -164°; C4-C5-C6-C7 1°, 0.66